**Conformers, computed (gas phase, atoms numbered as in the SMILES, hydrogens last, from a machine-learned potential, ±0.004 eV)**

CS(=O)(=O)[C@H](O)CC1CC1:

| conformer | shape | ΔE (eV) |
| --- | --- | --- |
| 1 | C1-S2-C5-O6 67°; S2-C5-O6-H15 53°; S2-C5-C7-C8 -169°; C5-C7-C8-C9 153° | 0.000 |
| 2 | C1-S2-C5-O6 -63°; S2-C5-O6-H15 -72°; S2-C5-C7-C8 69°; C5-C7-C8-C9 152° | 0.015 |
| 3 | C1-S2-C5-O6 67°; S2-C5-O6-H15 52°; S2-C5-C7-C8 -166°; C5-C7-C8-C9 -153° | 0.037 |
| 4 | C1-S2-C5-O6 70°; S2-C5-O6-H15 48°; S2-C5-C7-C8 -66°; C5-C7-C8-C9 -150°; hydrogen bond O6-H···O4 2.27 Å | 0.040 |
| 5 | C1-S2-C5-O6 -70°; S2-C5-O6-H15 -53°; S2-C5-C7-C8 66°; C5-C7-C8-C9 -161° | 0.052 |

C=C/C=C/C=N\c1ccc(N)cc1:

| conformer | shape | ΔE (eV) |
| --- | --- | --- |
| 1 | C1-C2-C3-C4 180°; C3-C4-C5-N6 -180°; C5-N6-C7-C8 -89°; C9-C10-N11-H22 -27° | 0.000 |
| 2 | C1-C2-C3-C4 180°; C3-C4-C5-N6 -180°; C5-N6-C7-C8 -92°; C9-C10-N11-H22 155° | 0.008 |
| 3 | C1-C2-C3-C4 -21°; C3-C4-C5-N6 178°; C5-N6-C7-C8 -57°; C9-C10-N11-H22 -28° | 0.109 |
| 4 | C1-C2-C3-C4 -25°; C3-C4-C5-N6 -176°; C5-N6-C7-C8 57°; C9-C10-N11-H22 -156° | 0.113 |

C=C/C=C\C=N/c1ccc(N)cc1:

| conformer | shape | ΔE (eV) |
| --- | --- | --- |
| 1 | C1-C2-C3-C4 -179°; C3-C4-C5-N6 173°; C5-N6-C7-C8 -56°; C9-C10-N11-H22 -155° | 0.000 |
| 2 | C1-C2-C3-C4 179°; C3-C4-C5-N6 -173°; C5-N6-C7-C8 -129°; C9-C10-N11-H22 27° | 0.006 |
| 3 | C1-C2-C3-C4 180°; C3-C4-C5-N6 -180°; C5-N6-C7-C8 -92°; C9-C10-N11-H22 -28° | 0.025 |
| 4 | C1-C2-C3-C4 37°; C3-C4-C5-N6 -168°; C5-N6-C7-C8 -133°; C9-C10-N11-H22 -156° | 0.101 |

CC(=O)N[C@H]1O[C@H]1Cl:

| conformer | shape | ΔE (eV) |
| --- | --- | --- |
| 1 | C1-C2-N4-C5 180°; C2-N4-C5-O6 115° | 0.000 |
| 2 | C1-C2-N4-C5 11°; C2-N4-C5-O6 92° | 0.086 |

C=C[C@H](S)SC#N:

| conformer | shape | ΔE (eV) |
| --- | --- | --- |
| 1 | C1-C2-C3-S4 -131°; C2-C3-S4-H12 179°; C2-C3-S5-C6 -67° | 0.000 |
| 2 | C1-C2-C3-S4 6°; C2-C3-S4-H12 -64°; C2-C3-S5-C6 68° | 0.037 |
| 3 | C1-C2-C3-S4 -117°; C2-C3-S4-H12 -60°; C2-C3-S5-C6 66° | 0.042 |
| 4 | C1-C2-C3-S4 -119°; C2-C3-S4-H12 48°; C2-C3-S5-C6 55° | 0.074 |
| 5 | C1-C2-C3-S4 22°; C2-C3-S4-H12 -176°; C2-C3-S5-C6 61° | 0.074 |

C#C[C@H]1C[C@@](P(C)C)(C(C)(C)C)C[C@H]1[P@](COC)CN(C)C:

| conformer | shape | ΔE (eV) |
| --- | --- | --- |
| 1 | C4-C5-P6-C7 -58°; C4-C5-C9-C10 -60°; C13-C14-P15-C16 -70°; C14-P15-C16-O17 -42°; P15-C16-O17-C18 -178° | 0.000 |
| 2 | C4-C5-P6-C7 -61°; C4-C5-C9-C10 49°; C13-C14-P15-C16 -61°; C14-P15-C16-O17 89°; P15-C16-O17-C18 -178° | 0.046 |
| 3 | C4-C5-P6-C7 39°; C4-C5-C9-C10 169°; C13-C14-P15-C16 10°; C14-P15-C16-O17 74°; P15-C16-O17-C18 74° | 0.100 |
| 4 | C4-C5-P6-C7 -70°; C4-C5-C9-C10 -70°; C13-C14-P15-C16 -77°; C14-P15-C16-O17 -174°; P15-C16-O17-C18 -78° | 0.123 |
| 5 | C4-C5-P6-C7 -69°; C4-C5-C9-C10 -69°; C13-C14-P15-C16 -75°; C14-P15-C16-O17 -173°; P15-C16-O17-C18 -177° | 0.129 |